# Bond lengths and angles of NS(=O)(=O)[C@]1(NC(=O)Cn2nnc(NO)n2)CCO[C@H](B(O)O)C1 (computed, isolated molecules, atoms numbered as in the SMILES, hydrogens last)

| bond | length (Å) |
| --- | --- |
| N1-S2 | 1.614 |
| S2=O3 | 1.426 |
| S2=O4 | 1.430 |
| S2-C5 | 1.826 |
| C5-N6 | 1.454 |
| N6-C7 | 1.355 |
| C7=O8 | 1.214 |
| C7-C9 | 1.530 |
| C9-N10 | 1.445 |
| N10:N11 | 1.311 |
| N11:N12 | 1.314 |
| N12:C13 | 1.348 |
| C13-N14 | 1.386 |
| N14-O15 | 1.418 |
| C13:N16 | 1.324 |
| C5-C17 | 1.521 |
| C17-C18 | 1.527 |
| C18-O19 | 1.428 |
| O19-C20 | 1.436 |
| C20-B21 | 1.591 |
| B21-O22 | 1.355 |
| B21-O23 | 1.361 |
| C20-C24 | 1.540 |
| C24-C5 | 1.537 |
| N16:N10 | 1.333 |
| N1-H25 | 1.016 |
| N1-H26 | 1.008 |
| N6-H27 | 1.007 |
| C9-H28 | 1.089 |
| C9-H29 | 1.086 |
| N14-H30 | 1.012 |
| O15-H31 | 0.961 |
| C17-H32 | 1.091 |
| C17-H33 | 1.086 |
| C18-H34 | 1.087 |
| C18-H35 | 1.094 |
| C20-H36 | 1.094 |
| O22-H37 | 0.960 |
| O23-H38 | 0.961 |
| C24-H39 | 1.089 |
| C24-H40 | 1.090 |

| angle | value (degrees) |
| --- | --- |
| N1-S2-O3 | 107.8 |
| N1-S2-O4 | 106.5 |
| N1-S2-C5 | 108.1 |
| O3-S2-O4 | 121.9 |
| O3-S2-C5 | 106.8 |
| O4-S2-C5 | 105.0 |
| S2-C5-N6 | 106.4 |
| S2-C5-C17 | 111.7 |
| S2-C5-C24 | 106.7 |
| N6-C5-C17 | 114.4 |
| N6-C5-C24 | 109.3 |
| C17-C5-C24 | 108.1 |
| C5-N6-C7 | 127.1 |
| N6-C7-O8 | 126.3 |